## Computed isomers (isolated molecules, 298.15 K)

### C7H13N5O2 (±0.03 eV)

| isomer | relative enthalpy (eV) |
| --- | --- |
| CC(C)(C)CCn1nnc([N+](=O)[O-])n1 | 3.147 |
| CC(C)(CNO)c1nn[nH]c1C(N)=O | 0.724 |
| CC(C)CN(C)c1nnn(C(=O)O)n1 | 0.000 |

### C4H6ClNO2 (±0.008 eV)

| isomer | relative enthalpy (eV) |
| --- | --- |
| NC(=O)[C@H]1O[C@H]1CCl | 0.034 |
| NC(=O)[C@H]1O[C@@H]1CCl | 0.000 |

### C11H17F3O3S (±0.012 eV)

| isomer | relative enthalpy (eV) |
| --- | --- |
| FC(F)(F)O[C@]1(O[C@H]2CCCOC2)CCCSC1 | 0.019 |
| FC(F)(F)O[C@]1(O[C@@H]2CCCOC2)CCCSC1 | 0.000 |

### C16H27N3O (±0.013 eV)

| isomer | relative enthalpy (eV) |
| --- | --- |
| COc1n[nH]cc1[C@H](N)C[C@H]1CC[C@@H]2CCCC[C@@H]2C1 | 0.396 |
| COc1n[nH]cc1[C@H](N)C[C@@H]1CC[C@@H]2CCCC[C@H]2C1 | 0.277 |
| COc1n[nH]cc1[C@H](N)C[C@@H]1CC[C@H]2CCCC[C@H]2C1 | 0.153 |
| COc1n[nH]cc1[C@H](N)C[C@H]1CC[C@@H]2CCCC[C@H]2C1 | 0.000 |

### C13H17NO (±0.03 eV)

| isomer | relative enthalpy (eV) |
| --- | --- |
| C=C[C@H]1C[C@H](OCC)Cc2cnccc21 | 1.243 |
| CC(C)(C)c1cc2cccc(CO)c2[nH]1 | 0.000 |

### C11H14O2Si (±0.01 eV)

| isomer | relative enthalpy (eV) |
| --- | --- |
| C=C[C@H](O/C=C\[SiH3])Oc1ccccc1 | 0.015 |
| C=C[C@H](O/C=C/[SiH3])Oc1ccccc1 | 0.000 |

### C7H14BF2NO4S (±0.011 eV)

| isomer | relative enthalpy (eV) |
| --- | --- |
| O=S(=O)(NC(F)F)[C@H]1CCCC[C@@H]1B(O)O | 0.005 |
| O=S(=O)(NC(F)F)[C@H]1CCCC[C@H]1B(O)O | 0.000 |

### C15H24ClN3O3S (±0.014 eV)

| isomer | relative enthalpy (eV) |
| --- | --- |
| C#COC[C@]12N[C@H](C(=O)NC(C)(C)C)N[C@]1(OC)[C@@](C)(Cl)CS2 | 1.042 |
| C#COC[C@]12N[C@@H](C(=O)NC(C)(C)C)N[C@]1(OC)[C@](C)(Cl)CS2 | 0.943 |
| C#COC[C@]12N[C@H](C(=O)NC(C)(C)C)N[C@]1(OC)[C@](C)(Cl)CS2 | 0.855 |
| C#COC[C@]12N[C@H](C(=O)NC(C)(C)C)N[C@@]1(OC)[C@](C)(Cl)CS2 | 0.000 |